Calculated positions (Å), relaxed molecules. Atoms in the order of the SMILES, hydrogens last

# CO/C=C/C=C/CC(=O)O

atom x y z
C1 1.848 -0.055 3.581
O2 2.355 -1.004 2.662
C3 1.705 -1.087 1.483
C4 0.638 -0.378 1.080
C5 0.063 -0.584 -0.236
C6 -0.984 0.099 -0.715
C7 -1.559 -0.134 -2.073
C8 -1.648 1.126 -2.894
O9 -1.493 2.249 -2.492
O10 -1.960 0.851 -4.179
H11 2.487 -0.109 4.456
H12 0.820 -0.296 3.857
H13 1.883 0.950 3.159
H14 2.160 -1.833 0.846
H15 0.185 0.369 1.715
H16 0.527 -1.342 -0.859
H17 -1.446 0.871 -0.114
H18 -2.579 -0.526 -2.014
H19 -0.982 -0.870 -2.632
H20 -2.020 1.703 -4.630

# CC(C)C[C@](N)(C#N)C(=O)O

atom x y z
C1 0.246 0.258 1.842
C2 0.883 0.789 0.565
C3 1.175 2.280 0.698
C4 0.019 0.577 -0.678
C5 -0.318 -0.889 -1.020
N6 0.869 -1.717 -0.979
C7 -0.967 -0.891 -2.357
N8 -1.422 -0.898 -3.422
C9 -1.353 -1.519 -0.078
O10 -1.267 -2.631 0.361
O11 -2.390 -0.701 0.142
H12 0.870 0.504 2.700
H13 0.138 -0.826 1.824
H14 -0.736 0.705 2.004
H15 1.824 0.261 0.411
H16 1.650 2.677 -0.199
H17 0.252 2.839 0.865
H18 1.836 2.469 1.543
H19 -0.915 1.133 -0.593
H20 0.547 0.984 -1.543
H21 0.614 -2.696 -1.003
H22 1.467 -1.516 -1.768
H23 -3.020 -1.194 0.684

# COC(=O)COCC(=O)OC

atom x y z
C1 1.695 3.642 0.461
O2 0.930 2.794 -0.404
C3 0.060 1.993 0.228
O4 -0.087 1.965 1.421
C5 -0.679 1.139 -0.782
O6 -1.698 0.373 -0.203
C7 -1.244 -0.716 0.553
C8 -0.719 -1.849 -0.306
O9 -0.566 -1.819 -1.499
O10 -0.429 -2.906 0.464
C11 0.093 -4.036 -0.248
H12 2.359 4.199 -0.190
H13 2.262 3.045 1.170
H14 1.038 4.314 1.006
H15 0.044 0.524 -1.322
H16 -1.149 1.801 -1.506
H17 -0.471 -0.429 1.268
H18 -2.092 -1.087 1.124
H19 -0.631 -4.385 -0.980
H20 0.275 -4.794 0.503
H21 1.014 -3.767 -0.757

# CC[C@H](O)/C=C/C(=O)c1ccc(C(F)(F)F)cc1

atom x y z
C1 -2.896 -2.865 3.697
C2 -2.643 -1.852 2.592
C3 -1.885 -2.454 1.415
O4 -0.611 -2.846 1.898
C5 -1.801 -1.476 0.285
C6 -0.681 -0.860 -0.101
C7 -0.705 0.101 -1.231
O8 -1.664 0.191 -1.977
C9 0.497 0.967 -1.455
C10 0.636 1.587 -2.696
C11 1.720 2.413 -2.951
C12 2.664 2.633 -1.952
C13 3.867 3.489 -2.221
F14 4.955 2.741 -2.455
F15 4.158 4.276 -1.179
F16 3.698 4.279 -3.284
C17 2.529 2.032 -0.706
C18 1.450 1.194 -0.461
H19 -1.959 -3.284 4.053
H20 -3.406 -2.400 4.540
H21 -3.521 -3.683 3.338
H22 -2.053 -1.013 2.966
H23 -3.586 -1.445 2.222
H24 -2.438 -3.334 1.064
H25 -0.168 -3.347 1.210
H26 -2.725 -1.245 -0.234
H27 0.250 -1.059 0.408
H28 -0.119 1.412 -3.449
H29 1.831 2.888 -3.914
H30 3.260 2.221 0.066
H31 1.347 0.741 0.514